# Electron affinities of radicals, calculated (isolated molecules, 298.15 K, ±0.5 kcal/mol)

| radical | anion | electron affinity (kcal/mol) |
| --- | --- | --- |
| CN(C)C1C[C](S(C)(=O)=O)CO1 | CN(C)C1C[C-](S(C)(=O)=O)CO1 | 48.7 |
| [CH2]S(=O)(=O)C1COC(N(C)C)C1 | [CH2-]S(=O)(=O)C1COC(N(C)C)C1 | 56.3 |
| [CH2]C(=O)Oc1c[nH]c2cc(CC)ccc12 | [CH2-]C(=O)Oc1c[nH]c2cc(CC)ccc12 | 46.9 |
| CCc1ccc2c(c1)[N]C=C2OC(C)=O | CCc1ccc2c(OC(C)=O)c[n-]c2c1 | 58.3 |
| [CH2]C(=O)OC1CC(=O)NC1=O | [CH2-]C(=O)OC1CC(=O)NC1=O | 54.9 |
| CC(=O)O[C]1CC(=O)NC1=O | CC(=O)O[C-]1CC(=O)NC1=O | 49.9 |
| CC(=O)OC1[CH]C(=O)NC1=O | CC(=O)OC1[CH-]C(=O)NC1=O | 60.5 |
| CC(=O)OC1CC(=O)[N]C1=O | CC(=O)OC1CC(=O)[N-]C1=O | 99.1 |